Vibrations, computed (isolated molecules, harmonic):

**CC(=O)N[C@@]1(C(=O)O)CCCC[C@@H]1C#N, C10H14N2O3**

Harmonic vibrations (cm^-1): 43, 59, 64, 88, 111, 119, 141, 172, 198, 261, 283, 307, 328, 346, 351, 382, 440, 480, 520, 534, 541, 558, 592, 619, 657, 703, 743, 781, 814, 874, 881, 923, 945, 978, 1014, 1023, 1049, 1062, 1075, 1104, 1132, 1154, 1163, 1187, 1214, 1250, 1288, 1299, 1308, 1339, 1350, 1371, 1382, 1400, 1403, 1407, 1425, 1480, 1491, 1496, 1497, 1501, 1513, 1550, 1732, 1805, 2287, 3033, 3049, 3055, 3059, 3065, 3070, 3090, 3096, 3114, 3122, 3141, 3157, 3611, 3754
Zero-point energy: 6.509 eV
Entropy at 298.15 K (vibrations below 60 cm^-1 counted as 60): 507.5 J/(mol K)
Rotational constants (GHz): 0.748, 0.551, 0.494

**FC(F)(F)OC/N=C\c1ccccc1, C9H8F3NO**

Harmonic vibrations (cm^-1): 21, 28, 55, 89, 120, 194, 246, 278, 306, 410, 419, 446, 450, 516, 545, 613, 625, 642, 669, 707, 730, 762, 842, 862, 869, 920, 960, 992, 1005, 1012, 1019, 1050, 1095, 1111, 1114, 1177, 1187, 1204, 1224, 1248, 1313, 1325, 1344, 1357, 1420, 1432, 1486, 1508, 1532, 1628, 1650, 1699, 3044, 3105, 3122, 3177, 3189, 3198, 3208, 3214
Zero-point energy: 4.384 eV
Entropy at 298.15 K (vibrations below 60 cm^-1 counted as 60): 458.6 J/(mol K)
Rotational constants (GHz): 1.577, 0.316, 0.307

**C[C@@H]1CCCC[C@H]1CNc1nnoc1Cl, C10H16ClN3O**

Harmonic vibrations (cm^-1): 18, 23, 44, 96, 134, 171, 202, 207, 229, 244, 294, 322, 348, 360, 402, 418, 439, 475, 515, 545, 578, 618, 639, 715, 734, 744, 789, 835, 845, 890, 898, 952, 965, 986, 1000, 1016, 1052, 1072, 1086, 1099, 1117, 1138, 1151, 1188, 1194, 1228, 1244, 1251, 1286, 1302, 1323, 1337, 1347, 1373, 1378, 1381, 1385, 1394, 1400, 1405, 1417, 1430, 1487, 1487, 1492, 1494, 1496, 1504, 1508, 1517, 1684, 2980, 2992, 3002, 3010, 3019, 3023, 3032, 3054, 3058, 3066, 3075, 3080, 3103, 3116, 3133, 3586
Zero-point energy: 7.108 eV
Entropy at 298.15 K (vibrations below 60 cm^-1 counted as 60): 498.7 J/(mol K)
Rotational constants (GHz): 0.901, 0.300, 0.261

**NCCS(=O)(=O)NCC1CC1, C6H14N2O2S**

Harmonic vibrations (cm^-1): 34, 46, 56, 113, 133, 164, 213, 239, 285, 308, 334, 363, 392, 442, 464, 520, 556, 607, 726, 785, 815, 840, 851, 893, 906, 922, 943, 975, 1041, 1045, 1054, 1084, 1107, 1128, 1141, 1161, 1176, 1188, 1205, 1207, 1226, 1276, 1327, 1344, 1354, 1381, 1419, 1432, 1444, 1451, 1475, 1516, 1519, 1523, 1664, 3001, 3038, 3066, 3081, 3088, 3131, 3142, 3152, 3172, 3232, 3246, 3508, 3556, 3596
Zero-point energy: 5.816 eV
Entropy at 298.15 K (vibrations below 60 cm^-1 counted as 60): 461.6 J/(mol K)
Rotational constants (GHz): 1.918, 0.476, 0.443

**CCO[C@@]1(C(N)=O)O[C@@H](B(O)O)c2onnc2[C@@H]1N(C)C(C)=O, C11H17BN4O7**

Harmonic vibrations (cm^-1): 34, 43, 55, 57, 70, 84, 98, 100, 103, 115, 132, 148, 162, 166, 194, 203, 222, 230, 240, 258, 279, 307, 310, 331, 333, 336, 368, 381, 404, 413, 430, 495, 530, 562, 574, 583, 586, 598, 612, 626, 641, 660, 671, 704, 750, 786, 811, 836, 841, 848, 873, 920, 952, 991, 1022, 1029, 1037, 1056, 1060, 1078, 1091, 1099, 1126, 1148, 1152, 1172, 1180, 1191, 1204, 1227, 1248, 1285, 1303, 1320, 1335, 1353, 1380, 1398, 1404, 1409, 1428, 1437, 1440, 1459, 1468, 1486, 1493, 1500, 1507, 1512, 1515, 1527, 1533, 1604, 1648, 1744, 1784, 3032, 3040, 3049, 3052, 3053, 3104, 3109, 3124, 3129, 3130, 3138, 3155, 3174, 3597, 3740, 3823, 3845
Zero-point energy: 8.415 eV
Entropy at 298.15 K (vibrations below 60 cm^-1 counted as 60): 672.8 J/(mol K)
Rotational constants (GHz): 0.379, 0.249, 0.190

**CCO[C@@]1(C(N)=O)O[C@@H](B(O)O)c2onnc2[C@H]1N(C)C(C)=O, C11H17BN4O7**

Harmonic vibrations (cm^-1): 26, 31, 50, 63, 67, 85, 87, 96, 100, 103, 128, 136, 163, 167, 195, 217, 226, 243, 260, 290, 304, 309, 342, 351, 366, 375, 378, 382, 424, 440, 456, 497, 535, 552, 573, 585, 601, 607, 635, 638, 649, 669, 691, 712, 766, 800, 816, 821, 827, 862, 897, 939, 976, 1006, 1034, 1038, 1051, 1061, 1062, 1080, 1088, 1104, 1135, 1148, 1163, 1177, 1186, 1197, 1204, 1250, 1258, 1298, 1302, 1313, 1354, 1364, 1379, 1385, 1406, 1411, 1435, 1438, 1448, 1468, 1478, 1482, 1494, 1494, 1496, 1506, 1509, 1529, 1531, 1647, 1666, 1704, 1765, 3020, 3042, 3042, 3049, 3053, 3092, 3124, 3124, 3126, 3132, 3135, 3162, 3175, 3480, 3691, 3839, 3864
Zero-point energy: 8.443 eV
Entropy at 298.15 K (vibrations below 60 cm^-1 counted as 60): 668.4 J/(mol K)
Rotational constants (GHz): 0.360, 0.234, 0.193